Calculated conformers (gas phase, atoms numbered as in the SMILES, hydrogens last, ±0.1 kcal/mol):

O=C(Cc1nnc[nH]1)[C@H]1C[C@H](F)CCS1

conformer: shape, ΔE (kcal/mol)
1: O1-C2-C3-C4 30°; C2-C3-C4-N5 148°; O1-C2-C9-C10 -2°; C2 on C9 equatorial; F12 on C11 axial; hydrogen bond N8-H···O1 2.17 Å, 0.00
2: O1-C2-C3-C4 -23°; C2-C3-C4-N5 -157°; O1-C2-C9-C10 -15°; C2 on C9 equatorial; F12 on C11 axial; hydrogen bond N8-H···O1 2.13 Å, 0.20
3: O1-C2-C3-C4 -27°; C2-C3-C4-N5 -152°; O1-C2-C9-C10 -12°; C2 on C9 equatorial; F12 on C11 axial; hydrogen bond N8-H···O1 2.15 Å, 0.22
4: O1-C2-C3-C4 -65°; C2-C3-C4-N5 -124°; O1-C2-C9-C10 113°; C2 on C9 equatorial; F12 on C11 axial, 1.25

O=C(Cc1nnc[nH]1)[C@H]1C[C@@H](F)CCS1

1: O1-C2-C3-C4 31°; C2-C3-C4-N5 146°; O1-C2-C9-C10 -2°; C2 on C9 equatorial; F12 on C11 equatorial; hydrogen bond N8-H···O1 2.19 Å, 0.00
2: O1-C2-C3-C4 26°; C2-C3-C4-N5 151°; O1-C2-C9-C10 -1°; C2 on C9 equatorial; F12 on C11 equatorial; hydrogen bond N8-H···O1 2.16 Å, 0.03
3: O1-C2-C3-C4 -30°; C2-C3-C4-N5 -148°; O1-C2-C9-C10 -126°; C2 on C9 axial; F12 on C11 axial; hydrogen bond N8-H···O1 2.16 Å, 0.07
4: O1-C2-C3-C4 -82°; C2-C3-C4-N5 -133°; O1-C2-C9-C10 30°; C2 on C9 axial; F12 on C11 axial, 0.40